Calculated conformers (isolated molecules, atoms numbered as in the SMILES, hydrogens last, from a machine-learned potential, ±0.004 eV)

C#CN1CC[C@H](c2ccccc2)C1:

| conformer | shape | ΔE (eV) |
| --- | --- | --- |
| 1 | C5-C6-C7-C8 -87° | 0.000 |
| 2 | C5-C6-C7-C8 -59° | 0.014 |
| 3 | C5-C6-C7-C8 -60° | 0.017 |
| 4 | C5-C6-C7-C8 -176° | 0.051 |
| 5 | C5-C6-C7-C8 -172° | 0.052 |

C1CC1[C@H]1CCN(C2CC2)C1:

| conformer | shape | ΔE (eV) |
| --- | --- | --- |
| 1 | C2-C3-C4-C5 84°; C6-N7-C8-C9 155° | 0.000 |
| 2 | C2-C3-C4-C5 89°; C6-N7-C8-C9 -155° | 0.004 |
| 3 | C2-C3-C4-C5 -86°; C6-N7-C8-C9 155° | 0.032 |
| 4 | C2-C3-C4-C5 36°; C6-N7-C8-C9 -156° | 0.039 |
| 5 | C2-C3-C4-C5 -147°; C6-N7-C8-C9 -156° | 0.057 |